## Electron affinities of radicals (calculated, gas phase, 298.15 K, from a machine-learned potential, ±2 kJ/mol)

radical	anion	electron affinity (kJ/mol)
[O]OC1CCCC(C=O)C1	O=CC1CCCC(O[O-])C1	165
[CH2]C(=O)NCOC(=O)NCCN	[CH2-]C(=O)NCOC(=O)NCCN	194
O=C[C]1CCCC(OO)C1	O=C[C-]1CCCC(OO)C1	209
[S]COCC1CC1	[S-]COCC1CC1	220
CC(=O)NCOC(=O)[N]CCN	CC(=O)NCOC(=O)[N-]CCN	304
CC(=O)[N]COC(=O)NCCN	CC(=O)[N-]COC(=O)NCCN	315